Geometry (computed, gas phase, Å, at the energy minimum)

13
C6H4N2S
S 0.383 -1.178 2.236
H -2.741 1.364 -0.455
N 3.113 -1.151 -0.367
H -2.042 0.149 1.573
H 1.613 -1.513 1.826
N -0.983 1.090 -1.486
H 0.861 0.683 -2.306
C -1.364 0.243 0.737
C 0.726 -0.152 -0.336
C 2.048 -0.695 -0.375
C -1.754 0.925 -0.404
C 0.231 0.555 -1.435
C -0.090 -0.320 0.792

Structure: N#Cc1cnccc1S

44
C13H21N3O6S
O -3.033 1.960 -0.582
H 2.479 0.704 -1.826
H -3.798 0.136 -0.086
H 2.056 -3.773 2.562
H 0.493 -0.922 -1.980
S 0.444 -3.432 0.955
C 2.447 0.192 -0.864
O 3.139 -2.112 -0.749
C -0.855 1.631 0.350
N 1.162 -1.650 -1.756
H -1.294 -0.479 0.794
C -2.840 0.564 -0.370
O -0.239 2.150 1.516
H 0.656 -4.949 -0.875
H -1.029 -3.963 -2.181
H 1.040 3.369 0.449
H -1.391 2.988 -1.277
H -2.486 0.087 -1.287
H 2.034 -5.107 1.381
C -1.797 0.483 0.726
N -0.605 -3.283 -1.563
H -0.418 5.121 0.152
C -2.066 3.802 0.612
C 2.295 -1.304 -1.107
C 0.192 1.100 -0.626
C -0.752 4.489 0.975
H 1.438 0.791 0.923
H -2.763 4.501 0.153
O -0.062 0.938 -1.818
H 0.885 3.681 2.179
N 1.377 0.772 -0.082
C 2.006 -4.028 1.505
C -1.812 2.644 -0.329
H -2.541 3.405 1.510
H -0.906 5.137 1.837
H -2.234 0.732 1.693
C 0.450 -3.891 -0.762
H 1.203 -3.518 -2.764
H 3.389 0.340 -0.345
O 0.430 -2.003 1.079
C 0.779 -3.005 -1.909
C 0.328 3.439 1.277
O -0.589 -4.208 1.573
H 2.787 -3.528 0.939

Structure: CS(=O)(=O)[C@H]1N[C@H]1NC(=O)CNC(=O)[C@]12CCO[C@H]1CCCO2

44
C13H21N3O6S
N 2.033 1.246 1.718
H -0.854 -3.200 -2.963
H 1.677 3.135 -1.908
S 2.345 3.956 0.177
H -0.338 -4.122 -0.757
H -0.362 1.047 2.425
H 3.728 0.526 0.762
H -4.193 -1.207 -1.062
O -1.930 -0.785 -2.054
O 1.729 4.032 1.481
H 0.435 4.126 -1.103
C 3.284 1.457 1.080
H -0.595 -0.864 -3.559
C -1.884 -2.636 -0.543
C -3.623 -2.161 0.831
O 1.798 -0.876 0.933
C 3.564 2.678 0.272
H 4.215 2.659 -0.592
C -0.468 -3.044 -0.845
H 0.797 -2.723 -2.581
H -4.459 -2.829 0.622
C 1.358 0.079 1.545
H 0.118 -0.474 3.191
H 3.735 3.039 2.274
H -3.711 -1.793 1.850
H -3.775 -0.049 0.209
H -1.185 -1.652 1.655
H -2.544 -3.102 -1.288
N 4.204 2.459 1.580
O 2.961 5.121 -0.378
H 0.690 2.438 -0.570
C -0.246 -2.585 -2.296
C -2.094 -1.132 -0.707
O -2.391 -2.913 0.752
C 1.167 3.332 -0.968
H 1.528 2.065 2.025
C -1.197 -0.251 0.186
O -0.766 0.826 -0.201
C -0.606 -1.116 -2.501
H 0.113 -0.477 -1.985
C -0.002 0.036 2.237
H 0.240 -2.554 -0.174
N -0.956 -0.692 1.442
C -3.537 -1.022 -0.213

Structure: CS(=O)(=O)[C@H]1N[C@H]1NC(=O)CNC(=O)[C@]12CCO[C@@H]1CCCO2